Computed conformers (isolated molecules, atoms numbered as in the SMILES, hydrogens last, ±0.4 kJ/mol)

O=C(Cc1ccnc2ncnnc12)[C@H]1N[C@H](CO)N[C@@H]2NC[C@H]21

conformer	shape	ΔE (kJ/mol)
1	O1-C2-C3-C4 -4°; C2-C3-C4-C5 106°; O1-C2-C14-N15 -18°; N15-C16-C17-O18 53°; C16-C17-O18-H34 -35°; hydrogen bond N15-H···O1 2.12 Å; hydrogen bond O18-H···N15 2.17 Å	0.00
2	O1-C2-C3-C4 -4°; C2-C3-C4-C5 107°; O1-C2-C14-N15 -16°; N15-C16-C17-O18 54°; C16-C17-O18-H34 -36°; hydrogen bond N15-H···O1 2.12 Å; hydrogen bond O18-H···N15 2.19 Å	4.23
3	O1-C2-C3-C4 19°; C2-C3-C4-C5 -114°; O1-C2-C14-N15 -155°; N15-C16-C17-O18 71°; C16-C17-O18-H34 -178°; C2 on C14 axial; C17 on C16 equatorial; N21 on C20 equatorial; C22 on C23 equatorial	6.33
4	O1-C2-C3-C4 46°; C2-C3-C4-C5 -118°; O1-C2-C14-N15 -148°; N15-C16-C17-O18 53°; C16-C17-O18-H34 -33°; hydrogen bond N15-H···N12 2.21 Å; hydrogen bond O18-H···N15 2.19 Å	9.09

O=C(Cc1ccnc2ncnnc12)[C@H]1N[C@@H](CO)N[C@H]2NC[C@H]21

conformer	shape	ΔE (kJ/mol)
1	O1-C2-C3-C4 44°; C2-C3-C4-C5 -121°; O1-C2-C14-N15 -145°; N15-C16-C17-O18 -55°; C16-C17-O18-H34 39°; hydrogen bond O18-H···N15 2.23 Å	0.00
2	O1-C2-C3-C4 -13°; C2-C3-C4-C5 108°; O1-C2-C14-N15 -28°; N15-C16-C17-O18 64°; C16-C17-O18-H34 -177°	6.52
3	O1-C2-C3-C4 79°; C2-C3-C4-C5 -70°; O1-C2-C14-N15 -140°; N15-C16-C17-O18 -66°; C16-C17-O18-H34 109°; hydrogen bond N15-H···N12 2.22 Å; hydrogen bond O18-H···N11 2.10 Å	7.04
4	O1-C2-C3-C4 3°; C2-C3-C4-C5 -103°; O1-C2-C14-N15 -23°; N15-C16-C17-O18 -180°; C16-C17-O18-H34 -39°; hydrogen bond O18-H···N19 2.22 Å	11.14

O=C(Cc1ccncc1)[C@H]1C[C@H](OC(F)(F)F)[C@H]2CNC[C@H]21

conformer	shape	ΔE (kJ/mol)
1	O1-C2-C3-C4 -128°; C2-C3-C4-C5 -99°; O1-C2-C10-C11 -31°; C11-C12-O13-C14 149°; C12-O13-C14-F15 -64°	0.00
2	O1-C2-C3-C4 -125°; C2-C3-C4-C5 78°; O1-C2-C10-C11 -32°; C11-C12-O13-C14 147°; C12-O13-C14-F15 -65°	0.80
3	O1-C2-C3-C4 13°; C2-C3-C4-C5 -67°; O1-C2-C10-C11 155°; C11-C12-O13-C14 147°; C12-O13-C14-F15 176°	6.52
4	O1-C2-C3-C4 -10°; C2-C3-C4-C5 94°; O1-C2-C10-C11 -11°; C11-C12-O13-C14 101°; C12-O13-C14-F15 -177°	7.19
5	O1-C2-C3-C4 -110°; C2-C3-C4-C5 -115°; O1-C2-C10-C11 -136°; C11-C12-O13-C14 147°; C12-O13-C14-F15 56°	7.98

O=C(Cc1ccncc1)[C@H]1C[C@H](OC(F)(F)F)[C@H]2CNC[C@@H]21

conformer	shape	ΔE (kJ/mol)
1	O1-C2-C3-C4 -110°; C2-C3-C4-C5 -105°; O1-C2-C10-C11 -49°; C11-C12-O13-C14 88°; C12-O13-C14-F15 64°	0.00
2	O1-C2-C3-C4 -106°; C2-C3-C4-C5 70°; O1-C2-C10-C11 -45°; C11-C12-O13-C14 88°; C12-O13-C14-F15 -175°	0.07
3	O1-C2-C3-C4 -100°; C2-C3-C4-C5 -116°; O1-C2-C10-C11 -39°; C11-C12-O13-C14 175°; C12-O13-C14-F15 -168°	0.44
4	O1-C2-C3-C4 103°; C2-C3-C4-C5 -63°; O1-C2-C10-C11 -23°; C11-C12-O13-C14 88°; C12-O13-C14-F15 -56°	2.62
5	O1-C2-C3-C4 -107°; C2-C3-C4-C5 64°; O1-C2-C10-C11 -111°; C11-C12-O13-C14 87°; C12-O13-C14-F15 64°	3.91